# Isomers (calculated, gas phase, 298.15 K)

## C14H17NO (±1.1 kJ/mol)

isomer: enthalpy above the lowest of these (kJ/mol)
- O=C1N[C@@H](Cc2ccccc2)[C@@H]1C1CCC1: 0.0
- O=C1N[C@@H](Cc2ccccc2)[C@H]1C1CCC1: 6.0

## C11H13Cl (±0.9 kJ/mol)

- CC/C(C)=C\c1ccc(Cl)cc1: 0.5
- CC/C(C)=C/c1ccc(Cl)cc1: 0.0

## C5H9NSi (±1.4 kJ/mol)

- CC#C/C=N\C[SiH3]: 180.2
- N#CC/C=C/C[SiH3]: 35.7
- C=C(C)[SiH2]CC#N: 0.0
- C=C[C@@H](C#N)C[SiH3]: 49.0
- N#CCC/C=C/[SiH3]: 38.4

## C8H15NO5S (±1 kJ/mol)

- CC(=O)N[C@@H]1CCC[C@@H](OS(=O)(=O)O)C1: 0.0
- CC(=O)N[C@@H]1CCC[C@H](OS(=O)(=O)O)C1: 31.2

## C10H18N2 (±2 kJ/mol)

- C(=N\C1CCCC1)/[C@@H]1CCCN1: 20.1
- CCN(C)c1cc[nH]c1C(C)C: 0.0
- CC(C)C[C@@](N)(C#N)C1CCC1: 34.2

## C13H14O4 (±1.1 kJ/mol)

- CC(=O)O[C@@H]1C[C@@H](Cc2ccccc2)OC1=O: 0.0
- CC(=O)O[C@@H]1C[C@H](Cc2ccccc2)OC1=O: 2.5

## C19H29NO3 (±1.4 kJ/mol)

- CCN[C@@H]1CCC[C@@H]2O[C@@H](COc3cccc(OC)c3)CC[C@H]21: 19.2
- CCN[C@@H]1CCC[C@@H]2O[C@H](COc3cccc(OC)c3)CC[C@H]21: 0.0
- CCN[C@@H]1CCC[C@@H]2O[C@H](COc3cccc(OC)c3)CC[C@@H]21: 38.1
- CCN[C@@H]1CCC[C@@H]2O[C@@H](COc3cccc(OC)c3)CC[C@@H]21: 19.5

## C11H11NO4 (±1.1 kJ/mol)

- CC(=O)CC(=O)O/N=C/Oc1ccccc1: 0.0
- CC(=O)CC(=O)O/N=C\Oc1ccccc1: 8.1